## Computed enthalpies of isomers (isolated molecules, 298.15 K)

### C10H13NO2 (±0.2 kcal/mol)

isomer: ΔH relative to the lowest isomer listed (kcal/mol)
OCC/C(Cc1ccccc1)=N/O: 0.0
OCC/C(Cc1ccccc1)=N\O: 1.0

### C7H13NO5 (±0.2 kcal/mol)

O=C(O)[C@H]1N[C@@](O)(CCO)CCO1: 0.0
O=C(O)[C@H]1N[C@](O)(CCO)CCO1: 0.8

### C9H16N2O2 (±0.6 kcal/mol)

C=CCCNC(=O)[C@H](N)CC(C)=O: 0.0
CC(=O)[C@H](N)C(=O)NCC1CCC1: 5.1
CC(=O)CCNC(=O)[C@H](N)C1CC1: 6.4